Acidities of CSC(O)C=CC(C)=O (computed, isolated molecules, 298.15 K, from a machine-learned potential, ±0.5 kcal/mol):

ion formed: atom, deprotonation enthalpy (kcal/mol)
[CH2-]C(=O)C=CC(O)SC: C, 345.1